Computed conformers of CC(=O)CNCC=O (isolated molecules, atoms numbered as in the SMILES, hydrogens last, ±0.1 kcal/mol)

| conformer | shape | relative energy (kcal/mol) |
| --- | --- | --- |
| 1 | C1-C2-C4-N5 -175°; C2-C4-N5-C6 68°; C4-N5-C6-C7 -160°; N5-C6-C7-O8 10° | 0.00 |
| 2 | C1-C2-C4-N5 167°; C2-C4-N5-C6 157°; C4-N5-C6-C7 -67°; N5-C6-C7-O8 -4° | 0.04 |
| 3 | C1-C2-C4-N5 -168°; C2-C4-N5-C6 74°; C4-N5-C6-C7 80°; N5-C6-C7-O8 -135° | 0.19 |
| 4 | C1-C2-C4-N5 169°; C2-C4-N5-C6 -87°; C4-N5-C6-C7 55°; N5-C6-C7-O8 -101° | 0.46 |
| 5 | C1-C2-C4-N5 -172°; C2-C4-N5-C6 68°; C4-N5-C6-C7 71°; N5-C6-C7-O8 -8° | 0.47 |